Bonds broken and formed (computed, gas phase, 298.15 K, bond dissociation enthalpies in kJ/mol, ±2 kJ/mol):

C#CCNC(=O)CC + hydrogen peroxide (OO) → hydroxyacetylene (C#CO) + CCC(=O)NCO; broken C-C in C#CCNC(=O)CC 486.6, O-O in hydrogen peroxide (OO) 209.5; formed C-O in hydroxyacetylene (C#CO) 512.3, C-O in CCC(=O)NCO 389.5; ΔH 696.1 - 901.8 = -205.7 kJ/mol

FC1CCCN1 + hydrogen bromide (Br) → BrC1CCCN1 + hydrogen fluoride (F); broken C-F in FC1CCCN1 478.4, Br-H in hydrogen bromide (Br) 364.7; formed C-Br in BrC1CCCN1 290.7, F-H in hydrogen fluoride (F) 570.3; ΔH 843.1 - 861.0 = -17.9 kJ/mol

CC(C)C=CC[N+](=O)[O-] + hydrogen bromide (Br) → O=[N+]([O-])CC=CBr + propane (CCC); broken C-C in CC(C)C=CC[N+](=O)[O-] 421.7, Br-H in hydrogen bromide (Br) 364.7; formed C-Br in O=[N+]([O-])CC=CBr 335.4, C-H in propane (CCC) 411.8; ΔH 786.4 - 747.2 = 39.2 kJ/mol